Conformers, calculated (gas phase, atoms numbered as in the SMILES, hydrogens last, machine-learned potential, ±0.4 kJ/mol)

**c1csc(CCC[C@@H]2CN[C@H]3CCCNC[C@H]23)c1**

| conformer | shape | energy above the lowest (kJ/mol) |
| --- | --- | --- |
| 1 | S3-C4-C5-C6 -62°; C4-C5-C6-C7 -60°; C5-C6-C7-C8 180°; C6-C7-C8-C9 -64° | 0.00 |
| 2 | S3-C4-C5-C6 58°; C4-C5-C6-C7 60°; C5-C6-C7-C8 -179°; C6-C7-C8-C9 -65° | 0.54 |
| 3 | S3-C4-C5-C6 68°; C4-C5-C6-C7 178°; C5-C6-C7-C8 180°; C6-C7-C8-C9 -65° | 2.90 |
| 4 | S3-C4-C5-C6 61°; C4-C5-C6-C7 59°; C5-C6-C7-C8 179°; C6-C7-C8-C9 -61° | 3.27 |
| 5 | S3-C4-C5-C6 104°; C4-C5-C6-C7 -57°; C5-C6-C7-C8 -62°; C6-C7-C8-C9 -62° | 7.58 |

**c1csc(C/N=N/C2CCCCC2)n1**

| conformer | shape | energy above the lowest (kJ/mol) |
| --- | --- | --- |
| 1 | S3-C4-C5-N6 -20°; C4-C5-N6-N7 -133°; N6-N7-C8-C9 -120°; N7 on C8 equatorial | 0.00 |
| 2 | S3-C4-C5-N6 19°; C4-C5-N6-N7 127°; N6-N7-C8-C9 -129°; N7 on C8 equatorial | 0.29 |
| 3 | S3-C4-C5-N6 -48°; C4-C5-N6-N7 110°; N6-N7-C8-C9 -126°; N7 on C8 equatorial | 0.41 |
| 4 | S3-C4-C5-N6 64°; C4-C5-N6-N7 -109°; N6-N7-C8-C9 -114°; N7 on C8 equatorial | 0.84 |
| 5 | S3-C4-C5-N6 52°; C4-C5-N6-N7 -101°; N6-N7-C8-C9 138°; N7 on C8 axial | 4.40 |

**c1csc(CNc2ccc3ccccc3c2)c1**

| conformer | shape | energy above the lowest (kJ/mol) |
| --- | --- | --- |
| 1 | S3-C4-C5-N6 32°; C4-C5-N6-C7 79°; C5-N6-C7-C8 165° | 0.00 |
| 2 | S3-C4-C5-N6 162°; C4-C5-N6-C7 -82°; C5-N6-C7-C8 -164° | 1.99 |
| 3 | S3-C4-C5-N6 157°; C4-C5-N6-C7 -82°; C5-N6-C7-C8 -164° | 2.03 |
| 4 | S3-C4-C5-N6 85°; C4-C5-N6-C7 -171°; C5-N6-C7-C8 167° | 2.75 |
| 5 | S3-C4-C5-N6 87°; C4-C5-N6-C7 69°; C5-N6-C7-C8 -155° | 4.62 |

**c1csc(CNc2ncc(CO[C@@]34CCCC[C@@H]3CCC4)o2)n1**

| conformer | shape | energy above the lowest (kJ/mol) |
| --- | --- | --- |
| 1 | S3-C4-C5-N6 -80°; C4-C5-N6-C7 78°; C5-N6-C7-N8 18°; C9-C10-C11-O12 -4°; C10-C11-O12-C13 157°; O12 on C13 equatorial; C21 on C13 axial; C19 on C18 equatorial | 0.00 |
| 2 | S3-C4-C5-N6 13°; C4-C5-N6-C7 87°; C5-N6-C7-N8 160°; C9-C10-C11-O12 109°; C10-C11-O12-C13 149°; O12 on C13 axial; C21 on C13 equatorial; C19 on C18 axial | 0.46 |
| 3 | S3-C4-C5-N6 20°; C4-C5-N6-C7 57°; C5-N6-C7-N8 -160°; C9-C10-C11-O12 105°; C10-C11-O12-C13 133°; O12 on C13 equatorial; C21 on C13 axial; C19 on C18 equatorial | 2.08 |
| 4 | S3-C4-C5-N6 -156°; C4-C5-N6-C7 -169°; C5-N6-C7-N8 156°; C9-C10-C11-O12 -118°; C10-C11-O12-C13 64°; O12 on C13 equatorial; C21 on C13 axial; C19 on C18 equatorial | 4.45 |
| 5 | S3-C4-C5-N6 -28°; C4-C5-N6-C7 159°; C5-N6-C7-N8 152°; C9-C10-C11-O12 112°; C10-C11-O12-C13 159°; O12 on C13 axial; C21 on C13 equatorial; C19 on C18 axial | 6.39 |